Calculated conformers (gas phase, atoms numbered as in the SMILES, hydrogens last, ±0.4 kJ/mol)

**CCC/N=C/CC(=O)OC**

conformer	shape	energy above the lowest (kJ/mol)
1	C1-C2-C3-N4 -65°; C2-C3-N4-C5 123°; N4-C5-C6-C7 132°; C5-C6-C7-O8 10°; C6-C7-O9-C10 -179°	0.00
2	C1-C2-C3-N4 -65°; C2-C3-N4-C5 122°; N4-C5-C6-C7 -128°; C5-C6-C7-O8 -6°; C6-C7-O9-C10 180°	0.44
3	C1-C2-C3-N4 178°; C2-C3-N4-C5 118°; N4-C5-C6-C7 127°; C5-C6-C7-O8 10°; C6-C7-O9-C10 -179°	1.12
4	C1-C2-C3-N4 -63°; C2-C3-N4-C5 -120°; N4-C5-C6-C7 -126°; C5-C6-C7-O8 -10°; C6-C7-O9-C10 179°	2.05

**CCC/N=C/CC(C)(C)C**

conformer	shape	energy above the lowest (kJ/mol)
1	C1-C2-C3-N4 70°; C2-C3-N4-C5 -116°; N4-C5-C6-C7 -101°; C5-C6-C7-C8 -52°	0.00
2	C1-C2-C3-N4 -65°; C2-C3-N4-C5 121°; N4-C5-C6-C7 -111°; C5-C6-C7-C8 -61°	0.01
3	C1-C2-C3-N4 -175°; C2-C3-N4-C5 -114°; N4-C5-C6-C7 -105°; C5-C6-C7-C8 -177°	0.77
4	C1-C2-C3-N4 177°; C2-C3-N4-C5 119°; N4-C5-C6-C7 -112°; C5-C6-C7-C8 -60°	1.14

**CCC/N=C\CC(C)(C)C**

conformer	shape	energy above the lowest (kJ/mol)
1	C1-C2-C3-N4 65°; C2-C3-N4-C5 -152°; N4-C5-C6-C7 109°; C5-C6-C7-C8 -65°	0.00
2	C1-C2-C3-N4 64°; C2-C3-N4-C5 -180°; N4-C5-C6-C7 -111°; C5-C6-C7-C8 -60°	1.59
3	C1-C2-C3-N4 68°; C2-C3-N4-C5 -114°; N4-C5-C6-C7 148°; C5-C6-C7-C8 -176°	2.51

**CCC/N=C/CC(C)=O**

conformer	shape	energy above the lowest (kJ/mol)
1	C1-C2-C3-N4 68°; C2-C3-N4-C5 -115°; N4-C5-C6-C7 -119°; C5-C6-C7-C8 179°	0.00
2	C1-C2-C3-N4 -67°; C2-C3-N4-C5 115°; N4-C5-C6-C7 120°; C5-C6-C7-C8 -168°	0.16
3	C1-C2-C3-N4 -66°; C2-C3-N4-C5 119°; N4-C5-C6-C7 -127°; C5-C6-C7-C8 167°	1.01
4	C1-C2-C3-N4 -176°; C2-C3-N4-C5 -116°; N4-C5-C6-C7 -101°; C5-C6-C7-C8 84°	1.12
5	C1-C2-C3-N4 175°; C2-C3-N4-C5 117°; N4-C5-C6-C7 -129°; C5-C6-C7-C8 167°	2.03

**CCC/N=C\CC(C)=O**

conformer	shape	energy above the lowest (kJ/mol)
1	C1-C2-C3-N4 -66°; C2-C3-N4-C5 150°; N4-C5-C6-C7 -109°; C5-C6-C7-C8 76°	0.00
2	C1-C2-C3-N4 68°; C2-C3-N4-C5 -119°; N4-C5-C6-C7 -76°; C5-C6-C7-C8 -51°	0.32
3	C1-C2-C3-N4 175°; C2-C3-N4-C5 94°; N4-C5-C6-C7 109°; C5-C6-C7-C8 -80°	1.17

**CCC/N=C/CC=O**

conformer	shape	energy above the lowest (kJ/mol)
1	C1-C2-C3-N4 66°; C2-C3-N4-C5 -116°; N4-C5-C6-C7 -120°; C5-C6-C7-O8 2°	0.00
2	C1-C2-C3-N4 -63°; C2-C3-N4-C5 -118°; N4-C5-C6-C7 -120°; C5-C6-C7-O8 0°	2.62